**Isomers (calculated, gas phase, 298.15 K)**

C9H15NO2 (±2 kJ/mol)

| isomer | relative enthalpy (kJ/mol) |
| --- | --- |
| CC(=O)[C@@H]1C[C@H](CN)CCC1=O | 0.0 |
| CN(C)[C@@H]1C[C@@H](C=O)CCC1=O | 74.4 |
| CC(=O)N[C@@H]1CO[C@@H](C2CC2)C1 | 74.6 |
| CN(C)[C@@H]1CCC(=O)[C@@H](C=O)C1 | 75.3 |

C9H11BO2 (±0.9 kJ/mol)

| isomer | relative enthalpy (kJ/mol) |
| --- | --- |
| OB(O)[C@@H]1C[C@@H]1c1ccccc1 | 0.0 |
| OB(O)[C@@H]1C[C@H]1c1ccccc1 | 1.8 |

C6H8O2 (±1.5 kJ/mol)

| isomer | relative enthalpy (kJ/mol) |
| --- | --- |
| 2-(2-hydroxyethyl)furan (OCCc1ccco1) | 0.0 |
| COC(=O)C1=CCC1 | 52.4 |
| C=C(C=O)/C=C/CO | 69.6 |

C10H8ClF3 (±1 kJ/mol)

| isomer | relative enthalpy (kJ/mol) |
| --- | --- |
| C/C(Cl)=C/c1ccc(C(F)(F)F)cc1 | 0.0 |
| C/C(Cl)=C\c1ccc(C(F)(F)F)cc1 | 1.8 |

C6H7ClO3 (±1.9 kJ/mol)

| isomer | relative enthalpy (kJ/mol) |
| --- | --- |
| CC(=O)C(=O)CCC(=O)Cl | 0.0 |
| O=C(CCl)C(=O)C[C@@H]1CO1 | 171.2 |

C10H15BN4O5S (±1.3 kJ/mol)

| isomer | relative enthalpy (kJ/mol) |
| --- | --- |
| O/N=C/S[C@@H]1OC[C@@H](B(O)O)[C@@H]2CC[C@]12Cc1nnon1 | 0.0 |
| O/N=C\S[C@@H]1OC[C@@H](B(O)O)[C@@H]2CC[C@@]12Cc1nnon1 | 34.9 |
| O/N=C/S[C@@H]1OC[C@H](B(O)O)[C@@H]2CC[C@@]12Cc1nnon1 | 57.6 |

C5H8N4O (±0.8 kJ/mol)

| isomer | relative enthalpy (kJ/mol) |
| --- | --- |
| [N-]=[N+]=NC/C=C/CC(N)=O | 0.0 |
| [N-]=[N+]=NC/C=C\CC(N)=O | 2.1 |

C15H18N2O2S2 (±1.3 kJ/mol)

| isomer | relative enthalpy (kJ/mol) |
| --- | --- |
| CSc1csc([C@@H](COC[C@@H]2Cc3[nH]ccc32)C(N)=O)c1 | 0.0 |
| CSc1csc([C@@H](COC[C@H]2Cc3[nH]ccc32)C(N)=O)c1 | 3.1 |